**Vibrations of C1=C[C@H]2C=C(c3ccncc3)[C@@H](C1)C2, C13H13N (calculated, gas phase, harmonic)**

Harmonic vibrations (cm^-1): 46, 73, 134, 184, 247, 297, 320, 386, 397, 426, 470, 483, 549, 626, 648, 676, 684, 720, 752, 817, 823, 853, 859, 874, 880, 921, 935, 959, 977, 979, 981, 1003, 1006, 1012, 1050, 1060, 1083, 1091, 1109, 1143, 1185, 1201, 1236, 1242, 1247, 1275, 1302, 1307, 1329, 1335, 1346, 1364, 1384, 1410, 1444, 1474, 1495, 1531, 1592, 1640, 1654, 1679, 3017, 3052, 3056, 3079, 3101, 3114, 3160, 3170, 3172, 3184, 3196, 3200, 3202
Zero-point energy: 598 kJ/mol
Entropy at 298.15 K (vibrations below 60 cm^-1 counted as 60): 421.3 J/(mol K)
Rotational constants (GHz): 1.800, 0.439, 0.401